## Computed geometry (gas phase, Å, at the energy minimum)

9
C3H2ClFO2
C 0.841 -0.011 -1.135
H -1.601 -0.549 0.016
C 0.508 -0.262 0.340
O 0.054 -0.033 -2.018
O 1.352 -0.633 1.107
F 2.138 0.178 -1.329
Cl -1.256 1.705 0.581
H -1.100 -0.355 1.731
C -0.936 -0.040 0.707

Structure: O=C(F)C(=O)CCl

6
C2F2O2
F 1.722 -0.241 -0.030
C -0.487 0.427 -0.405
O -0.199 1.171 -1.272
F -1.726 0.216 0.007
C 0.487 -0.426 0.406
O 0.203 -1.146 1.293

Structure: O=C(F)C(=O)F

10
C3F4O3
O -0.471 0.261 -0.380
F -2.233 -0.385 -1.444
O 0.965 -0.985 0.877
F 2.400 1.204 1.373
F -1.781 -1.362 0.412
C -1.264 -0.832 -0.679
C 1.336 1.382 0.606
C 0.614 0.048 0.409
O 1.019 2.423 0.158
F -0.585 -1.754 -1.331

Structure: O=C(F)C(=O)OC(F)(F)F